**Tautomers, computed (gas phase, 298.15 K, machine-learned potential, ±0.018 eV)**

tautomer A: tautomer B; ΔH (A to B) (eV); ΔG (A to B) (eV)
COC(=O)CCCCCC(N)=O: COC(O)=CCCCC=C(N)O; 2.189; 2.112
COC(=O)CCCCCC(N)=O: COC(O)=CCCCCC(N)=O; 1.137; 1.088
COC(=O)CCCCCC(N)=O: COC(=O)CCCCCC(=N)O; 0.558; 0.519
COC(=O)CCCCCC(N)=O: COC(=O)CCCCC=C(N)O; 0.939; 0.943
C[Si](C)(C)c1nc(N)no1: C[Si](C)(C)c1nc(=N)[nH]o1; 0.902; 0.905
COC=C[N+](=O)[O-]: COC=C=[N+]([O-])O; 1.816; 1.782
O=C1NC(=O)C([SiH3])N1: OC1=NC([SiH3])C(O)=N1; 1.045; 1.070
O=C1NC(=O)C([SiH3])N1: Oc1nc([SiH3])c(O)[nH]1; 1.128; 1.130
O=C1NC(=O)C([SiH3])N1: O=C1N=C(O)NC1[SiH3]; 0.746; 0.752
O=C1NC(=O)C([SiH3])N1: Oc1nc(O)c([SiH3])[nH]1; 0.912; 0.892
CNC(=O)C(N)C1CC1: CNC(O)C(N)=C1CC1; 1.501; 1.518
CNC(=O)C(N)C1CC1: CNC(O)=C(N)C1CC1; 1.085; 1.113
CNC(=O)C(N)C1CC1: CNC(O)C(=N)C1CC1; 0.863; 0.907
CNC(=O)C(N)C1CC1: CN=C(O)C(N)C1CC1; 0.567; 0.583
O=[N+]([O-])c1cc(F)[nH]n1: O=[N+]([O-])C1C=C(F)N=N1; 1.178; 1.164
O=[N+]([O-])c1cc(F)[nH]n1: O=[N+]([O-])c1cc(F)n[nH]1; -0.141; -0.131
O=[N+]([O-])c1cc(F)[nH]n1: [O-][N+](O)=C1C=C(F)N=N1; 1.120; 1.121